# Calculated geometry (gas phase, Å, at the energy minimum)

28
C12H14BrN
H 3.033 0.706 2.155
H 2.296 -0.294 -1.805
H -1.776 0.791 -2.066
C -1.221 -2.110 0.398
H -3.557 -0.859 -1.703
H 0.733 -1.301 0.689
Br -1.076 2.893 0.292
H -4.368 -2.639 -0.289
H -1.056 -2.934 1.080
N -3.437 -2.969 -0.094
C 2.949 0.461 0.036
H 0.491 1.375 -1.912
C 0.692 2.085 0.087
H 1.296 2.896 -0.317
H 1.127 2.466 2.156
C -0.213 -1.180 0.178
H 0.645 0.814 1.799
H 3.916 -0.017 -0.060
C -2.622 -0.949 -1.165
H -3.399 -3.443 0.793
C -2.443 -2.002 -0.266
C 2.056 0.318 -0.944
C 0.679 0.935 -0.929
C 2.703 1.267 1.278
H 3.323 2.168 1.247
C 1.232 1.658 1.434
C -0.392 -0.112 -0.700
C -1.611 -0.024 -1.373
SMILES: Nc1ccc([C@@H]2C=CCC[C@@H]2Br)cc1

31
C13H16FN
H 1.106 -3.552 -0.722
H -3.842 0.338 -1.219
C 1.809 -1.684 2.009
C 1.158 2.150 -0.321
N 2.765 -3.812 1.337
H -0.397 -1.654 -1.148
F 0.938 2.983 0.777
C 0.156 -0.573 0.622
H -0.705 3.258 -1.904
C -1.162 2.558 -1.202
C -0.140 1.515 -0.761
H -1.470 3.135 -0.328
C 1.872 -2.757 1.121
C 0.961 -0.612 1.758
H 2.427 -1.688 2.897
H 2.494 -4.675 0.894
C -0.734 0.614 0.335
H 0.929 0.213 2.459
C -2.379 1.893 -1.832
H 1.887 1.401 -0.016
C 0.225 -1.652 -0.261
H 0.107 0.879 -1.621
H -2.140 1.550 -2.844
C 1.069 -2.727 -0.021
H -0.792 1.209 1.253
H 1.577 2.769 -1.114
H -2.543 -0.643 0.537
C -2.855 0.732 -1.009
C -2.129 0.179 -0.035
H 2.997 -3.961 2.305
H -3.189 2.617 -1.945
SMILES: Nc1ccc([C@@H]2C=CCC[C@H]2CF)cc1

30
C12H16N2
H 2.478 3.098 2.304
C 1.310 1.620 -0.369
C 0.479 -1.199 -0.962
H 1.458 1.639 -1.443
H -2.437 0.492 -0.945
H 1.505 -1.120 -0.624
H 0.082 2.746 2.191
H 2.812 1.386 2.366
C 0.109 0.696 1.614
C -2.131 -1.420 -1.857
C 0.705 1.868 2.375
H 0.797 -0.159 1.704
C 0.010 1.039 0.124
C 2.263 2.097 0.435
C 0.083 -2.324 -1.671
H 0.794 -3.116 -1.871
C -0.415 -0.164 -0.685
H 3.175 2.486 -0.002
H -0.777 1.794 0.028
C -1.723 -0.297 -1.146
H -3.155 -1.500 -2.202
H -2.432 -3.464 -3.407
C -1.230 -2.448 -2.130
N -1.647 -3.607 -2.795
H 0.671 1.668 3.449
H -1.171 0.139 3.102
N -1.225 0.401 2.126
H -1.620 -0.390 1.631
H -0.905 -4.093 -3.270
C 2.138 2.130 1.930
SMILES: Nc1ccc([C@@H]2C=CCC[C@H]2N)cc1

29
C12H15NS
H -0.281 -0.957 -1.841
C 0.093 0.219 0.760
C 2.191 0.457 -0.570
C 1.709 -0.794 -2.681
C -1.829 1.651 0.370
N -3.527 1.948 2.079
H -0.283 1.293 -1.059
H 1.941 -0.703 1.188
H 2.964 1.016 -2.426
C -1.569 0.574 2.497
S 0.091 -2.972 0.441
C 1.127 -1.789 -0.462
H 0.399 -2.488 -2.360
H 2.092 -2.303 -0.513
C 0.642 -1.540 -1.883
H -1.922 0.376 3.501
H -2.384 2.303 -0.293
H -3.789 2.794 1.602
C -0.645 1.068 -0.065
H -3.606 2.054 3.077
H 2.661 1.294 -0.068
H -1.012 -2.214 0.480
C 2.343 0.310 -1.887
H 0.164 -0.656 2.715
H 1.279 -0.388 -3.599
H 2.486 -1.496 -3.001
C -0.390 -0.006 2.051
C 1.364 -0.461 0.291
C -2.308 1.410 1.657
SMILES: Nc1ccc([C@@H]2C=CCC[C@@H]2S)cc1

29
C12H15NS
H -2.182 1.094 0.820
H 0.692 4.039 0.262
H -1.077 -2.323 2.558
C 0.398 0.549 -1.337
C 0.152 -0.560 0.921
H -1.521 -1.239 -0.246
C 0.462 1.933 0.607
C 0.846 -2.943 0.521
H 0.306 -0.256 1.962
H -2.433 -2.779 1.534
H 1.143 3.897 -3.302
C -0.516 -3.489 0.833
C 0.611 3.060 -0.193
C -1.277 -1.107 0.810
C 0.352 0.660 0.054
H 0.326 -0.430 -1.795
H 0.571 1.555 -3.222
S -2.512 0.013 1.536
C -1.394 -2.450 1.520
N 0.742 4.073 -2.396
H 1.181 4.863 -1.953
H -0.420 -4.373 1.467
H 2.154 -1.317 0.354
H 0.427 2.049 1.683
C 0.653 2.940 -1.582
C 1.146 -1.644 0.577
C 0.543 1.666 -2.145
H -0.992 -3.832 -0.091
H 1.618 -3.651 0.242
SMILES: Nc1ccc([C@@H]2C=CCC[C@H]2S)cc1

35
C14H19NO
C -2.415 -2.149 0.401
H -2.898 -2.566 -0.487
O -3.304 -1.276 1.086
H -3.494 -0.536 0.506
C 2.497 -1.803 1.491
N -0.792 3.944 -3.019
H 1.672 -1.630 -0.485
H -1.198 3.962 -0.393
H -2.228 -2.971 1.088
H -0.500 -2.193 -0.534
C 0.088 -1.954 2.144
C 0.883 -0.043 0.747
H -0.467 2.243 1.201
H -1.352 -0.667 -0.710
C -0.340 -0.879 1.183
C 0.407 1.889 -2.527
H 1.378 0.071 -1.985
C -0.220 2.132 0.152
C -0.324 2.997 -2.102
C 2.018 -0.966 0.311
H 3.123 -1.191 2.149
H -0.953 4.854 -2.620
H -1.028 -0.213 1.711
C -1.118 -1.466 -0.001
C 0.508 1.014 -0.263
H 1.227 0.478 1.648
H 3.135 -2.618 1.144
H 2.844 -0.382 -0.098
H 0.656 1.784 -3.575
H -0.238 4.011 -3.856
C 1.352 -2.362 2.285
H 1.581 -3.129 3.015
C -0.634 3.107 -0.744
H -0.682 -2.409 2.756
C 0.814 0.917 -1.618
SMILES: Nc1ccc([C@@H]2CCC=C[C@@H]2CCO)cc1